Bonds broken and formed, computed (isolated molecules, 298.15 K, bond dissociation enthalpies in kJ/mol, from a machine-learned potential, ±2 kJ/mol)

C#CC1CCC(CC)CC1 + N → CN + C#CC1CCC(C)CC1
Broken: C-C in C#CC1CCC(CC)CC1 373.1, N-H in N 448.6
Formed: C-N in CN 352.4, C-H in C#CC1CCC(C)CC1 425.8
ΔH = 821.7 - 778.2 = 43.5 kJ/mol